# Conformers, computed (isolated molecules, atoms numbered as in the SMILES, hydrogens last, ±0.1 kcal/mol)

## N#CC[SiH2]c1ccc([N+](=O)[O-])cc1

conformer: shape | relative energy (kcal/mol)
- 1: C2-C3-Si4-C5 60°; C3-Si4-C5-C6 -72°; C7-C8-N9-O10 -2° | 0.00
- 2: C2-C3-Si4-C5 180°; C3-Si4-C5-C6 -89°; C7-C8-N9-O10 -180° | 0.97

## N#CC[SiH2]c1ccncc1

- 1: C2-C3-Si4-C5 -62°; C3-Si4-C5-C6 -109° | 0.00
- 2: C2-C3-Si4-C5 180°; C3-Si4-C5-C6 -89° | 0.74

## N#C[SiH2]CC(=O)O

- 1: C2-Si3-C4-C5 -180°; Si3-C4-C5-O6 0°; C4-C5-O7-H12 180° | 0.00
- 2: C2-Si3-C4-C5 63°; Si3-C4-C5-O6 9°; C4-C5-O7-H12 180° | 0.96
- 3: C2-Si3-C4-C5 180°; Si3-C4-C5-O6 0°; C4-C5-O7-H12 0° | 4.54
- 4: C2-Si3-C4-C5 -65°; Si3-C4-C5-O6 -5°; C4-C5-O7-H12 -1° | 6.08